## Bond dissociation enthalpies, calculated (gas phase, 298.15 K, from a machine-learned potential, ±0.5 kcal/mol)

### C=CCC(C)(C)N

{"bond": "C-C", "radicals_formed": "allyl radical, [CH2]C=C + C[C](C)N", "bond_dissociation_enthalpy_kcal_per_mol": 67.6}
{"bond": "C-C", "radicals_formed": "C=CC[C](C)N + methyl radical, [CH3]", "bond_dissociation_enthalpy_kcal_per_mol": 81.7}
{"bond": "C-N", "radicals_formed": "C=CC[C](C)C + amino radical, [NH2]", "bond_dissociation_enthalpy_kcal_per_mol": 86.3}
{"bond": "C-H", "radicals_formed": "C=C[CH]C(C)(C)N + hydrogen atom, [H]", "bond_dissociation_enthalpy_kcal_per_mol": 88.2}
{"bond": "C-C", "radicals_formed": "vinyl radical, [CH]=C + [CH2]C(C)(C)N", "bond_dissociation_enthalpy_kcal_per_mol": 100.6}
{"bond": "N-H", "radicals_formed": "C=CCC(C)(C)[NH] + hydrogen atom, [H]", "bond_dissociation_enthalpy_kcal_per_mol": 100.7}
{"bond": "C-H", "radicals_formed": "[CH2]C(C)(N)CC=C + hydrogen atom, [H]", "bond_dissociation_enthalpy_kcal_per_mol": 101.8}
{"bond": "C-H", "radicals_formed": "C=[C]CC(C)(C)N + hydrogen atom, [H]", "bond_dissociation_enthalpy_kcal_per_mol": 107.1}
{"bond": "C-H", "radicals_formed": "[CH]=CCC(C)(C)N + hydrogen atom, [H]", "bond_dissociation_enthalpy_kcal_per_mol": 111.3}

### C=CCC(C)(C)N(C)C

{"bond": "C-C", "radicals_formed": "allyl radical, [CH2]C=C + C[C](C)N(C)C", "bond_dissociation_enthalpy_kcal_per_mol": 65.4}
{"bond": "C-N", "radicals_formed": "C=CC[C](C)C + C[N]C", "bond_dissociation_enthalpy_kcal_per_mol": 74.7}
{"bond": "C-N", "radicals_formed": "C=CCC(C)(C)[N]C + methyl radical, [CH3]", "bond_dissociation_enthalpy_kcal_per_mol": 75.7}
{"bond": "C-C", "radicals_formed": "C=CC[C](C)N(C)C + methyl radical, [CH3]", "bond_dissociation_enthalpy_kcal_per_mol": 80.5}
{"bond": "C-H", "radicals_formed": "C=C[CH]C(C)(C)N(C)C + hydrogen atom, [H]", "bond_dissociation_enthalpy_kcal_per_mol": 86.5}
{"bond": "C-H", "radicals_formed": "[CH2]N(C)C(C)(C)CC=C + hydrogen atom, [H]", "bond_dissociation_enthalpy_kcal_per_mol": 91.2}
{"bond": "C-C", "radicals_formed": "vinyl radical, [CH]=C + [CH2]C(C)(C)N(C)C", "bond_dissociation_enthalpy_kcal_per_mol": 100.2}
{"bond": "C-H", "radicals_formed": "[CH2]C(C)(CC=C)N(C)C + hydrogen atom, [H]", "bond_dissociation_enthalpy_kcal_per_mol": 101.7}
{"bond": "C-H", "radicals_formed": "C=[C]CC(C)(C)N(C)C + hydrogen atom, [H]", "bond_dissociation_enthalpy_kcal_per_mol": 107.8}
{"bond": "C-H", "radicals_formed": "[CH]=CCC(C)(C)N(C)C + hydrogen atom, [H]", "bond_dissociation_enthalpy_kcal_per_mol": 110.8}

### C=CCC(C)(C)OC

{"bond": "C-C", "radicals_formed": "allyl radical, [CH2]C=C + CO[C](C)C", "bond_dissociation_enthalpy_kcal_per_mol": 70.4}
{"bond": "C-O", "radicals_formed": "C=CCC(C)(C)[O] + methyl radical, [CH3]", "bond_dissociation_enthalpy_kcal_per_mol": 82.5}
{"bond": "C-O", "radicals_formed": "C=CC[C](C)C + methoxy radical, C[O]", "bond_dissociation_enthalpy_kcal_per_mol": 85.4}
{"bond": "C-C", "radicals_formed": "C=CC[C](C)OC + methyl radical, [CH3]", "bond_dissociation_enthalpy_kcal_per_mol": 85.6}
{"bond": "C-H", "radicals_formed": "C=C[CH]C(C)(C)OC + hydrogen atom, [H]", "bond_dissociation_enthalpy_kcal_per_mol": 86.5}
{"bond": "C-H", "radicals_formed": "[CH2]OC(C)(C)CC=C + hydrogen atom, [H]", "bond_dissociation_enthalpy_kcal_per_mol": 95.1}
{"bond": "C-C", "radicals_formed": "vinyl radical, [CH]=C + [CH2]C(C)(C)OC", "bond_dissociation_enthalpy_kcal_per_mol": 100.8}
{"bond": "C-H", "radicals_formed": "[CH2]C(C)(CC=C)OC + hydrogen atom, [H]", "bond_dissociation_enthalpy_kcal_per_mol": 102.0}
{"bond": "C-H", "radicals_formed": "C=[C]CC(C)(C)OC + hydrogen atom, [H]", "bond_dissociation_enthalpy_kcal_per_mol": 108.0}
{"bond": "C-H", "radicals_formed": "[CH]=CCC(C)(C)OC + hydrogen atom, [H]", "bond_dissociation_enthalpy_kcal_per_mol": 110.9}

### C=CCC(C)(C)SC

{"bond": "C-C", "radicals_formed": "allyl radical, [CH2]C=C + CS[C](C)C", "bond_dissociation_enthalpy_kcal_per_mol": 67.7}
{"bond": "C-S", "radicals_formed": "C=CC[C](C)C + C[S]", "bond_dissociation_enthalpy_kcal_per_mol": 70.9}
{"bond": "C-S", "radicals_formed": "C=CCC(C)(C)[S] + methyl radical, [CH3]", "bond_dissociation_enthalpy_kcal_per_mol": 73.6}
{"bond": "C-C", "radicals_formed": "C=CC[C](C)SC + methyl radical, [CH3]", "bond_dissociation_enthalpy_kcal_per_mol": 82.4}
{"bond": "C-H", "radicals_formed": "C=C[CH]C(C)(C)SC + hydrogen atom, [H]", "bond_dissociation_enthalpy_kcal_per_mol": 85.4}
{"bond": "C-H", "radicals_formed": "[CH2]SC(C)(C)CC=C + hydrogen atom, [H]", "bond_dissociation_enthalpy_kcal_per_mol": 93.3}
{"bond": "C-C", "radicals_formed": "vinyl radical, [CH]=C + [CH2]C(C)(C)SC", "bond_dissociation_enthalpy_kcal_per_mol": 99.2}
{"bond": "C-H", "radicals_formed": "[CH2]C(C)(CC=C)SC + hydrogen atom, [H]", "bond_dissociation_enthalpy_kcal_per_mol": 100.7}
{"bond": "C-H", "radicals_formed": "C=[C]CC(C)(C)SC + hydrogen atom, [H]", "bond_dissociation_enthalpy_kcal_per_mol": 107.9}
{"bond": "C-H", "radicals_formed": "[CH]=CCC(C)(C)SC + hydrogen atom, [H]", "bond_dissociation_enthalpy_kcal_per_mol": 110.9}

### C=CCC(C)(C)[N+](=O)[O-]

{"bond": "C-N", "radicals_formed": "C=CC[C](C)C + O=[N+][O-]", "bond_dissociation_enthalpy_kcal_per_mol": 62.5}
{"bond": "C-C", "radicals_formed": "allyl radical, [CH2]C=C + C[C](C)[N+](=O)[O-]", "bond_dissociation_enthalpy_kcal_per_mol": 69.2}
{"bond": "C-C", "radicals_formed": "C=CC[C](C)[N+](=O)[O-] + methyl radical, [CH3]", "bond_dissociation_enthalpy_kcal_per_mol": 84.9}
{"bond": "C-H", "radicals_formed": "C=C[CH]C(C)(C)[N+](=O)[O-] + hydrogen atom, [H]", "bond_dissociation_enthalpy_kcal_per_mol": 88.6}
{"bond": "C-C", "radicals_formed": "vinyl radical, [CH]=C + [CH2]C(C)(C)[N+](=O)[O-]", "bond_dissociation_enthalpy_kcal_per_mol": 101.8}
{"bond": "C-H", "radicals_formed": "[CH2]C(C)(CC=C)[N+](=O)[O-] + hydrogen atom, [H]", "bond_dissociation_enthalpy_kcal_per_mol": 103.3}
{"bond": "C-H", "radicals_formed": "C=[C]CC(C)(C)[N+](=O)[O-] + hydrogen atom, [H]", "bond_dissociation_enthalpy_kcal_per_mol": 108.7}
{"bond": "C-H", "radicals_formed": "[CH]=CCC(C)(C)[N+](=O)[O-] + hydrogen atom, [H]", "bond_dissociation_enthalpy_kcal_per_mol": 111.2}

### CC(=O)C(C)(C)CBr

{"bond": "C-Br", "radicals_formed": "[CH2]C(C)(C)C(C)=O + bromine atom, [Br]", "bond_dissociation_enthalpy_kcal_per_mol": 70.9}
{"bond": "C-C", "radicals_formed": "acetyl radical, C[C]=O + C[C](C)CBr", "bond_dissociation_enthalpy_kcal_per_mol": 74.6}
{"bond": "C-C", "radicals_formed": "C[C](CBr)C(C)=O + methyl radical, [CH3]", "bond_dissociation_enthalpy_kcal_per_mol": 77.2}
{"bond": "C-C", "radicals_formed": "C[C](C)C(C)=O + [CH2]Br", "bond_dissociation_enthalpy_kcal_per_mol": 77.4}
{"bond": "C-C", "radicals_formed": "methyl radical, [CH3] + CC(C)([C]=O)CBr", "bond_dissociation_enthalpy_kcal_per_mol": 83.4}
{"bond": "C-H", "radicals_formed": "[CH2]C(=O)C(C)(C)CBr + hydrogen atom, [H]", "bond_dissociation_enthalpy_kcal_per_mol": 95.8}
{"bond": "C-H", "radicals_formed": "CC(=O)C(C)(C)[CH]Br + hydrogen atom, [H]", "bond_dissociation_enthalpy_kcal_per_mol": 98.4}
{"bond": "C-H", "radicals_formed": "[CH2]C(C)(CBr)C(C)=O + hydrogen atom, [H]", "bond_dissociation_enthalpy_kcal_per_mol": 101.5}